Calculated positions (Å) and forces (kcal/mol/Å, ±0.2), distorted molecules. Atoms in the order of the SMILES, hydrogens last

CO[C@](O)(C=O)C[SiH3]

Energy above the relaxed shape: 41.6 kcal/mol

atom x y z Fx Fy Fz
C1 -0.095 -0.993 1.913 -28.7 -75.1 117.2
O2 0.143 -0.044 1.100 61.1 126.5 -126.6
C3 0.200 -0.376 -0.418 -81.3 9.9 96.2
O4 -0.991 -0.985 -0.592 -37.3 -6.3 -30.6
C5 1.252 -1.307 -0.521 27.1 -161.7 -66.2
O6 1.029 -2.518 -0.963 19.2 109.1 43.9
C7 0.315 0.901 -1.103 -3.0 12.6 -21.8
Si8 -0.859 2.286 -0.483 -1.8 0.4 -66.7
H9 -1.043 -1.443 1.770 -35.4 -6.6 2.4
H10 0.539 -1.846 1.877 31.4 -18.1 0.3
H11 -0.038 -0.567 2.966 -3.6 -14.9 -25.6
H12 -0.860 -1.897 -0.871 6.1 -4.0 -0.1
H13 2.254 -1.047 -0.287 20.8 9.7 8.8
H14 1.299 1.250 -0.827 14.1 9.9 -14.3
H15 0.194 0.638 -2.202 8.1 19.8 27.5
H16 -2.249 1.762 -0.441 5.9 6.1 6.4
H17 -0.348 2.966 0.665 3.2 4.4 18.3
H18 -0.742 3.314 -1.704 -6.1 -21.6 30.9

O=CCOCOCCl

Energy above the relaxed shape: 17.5 kcal/mol

atom x y z Fx Fy Fz
O1 -3.712 0.057 -0.246 -69.7 -23.5 30.0
C2 -2.624 0.365 -0.518 91.3 36.4 -47.8
C3 -1.363 0.296 0.355 -26.0 -28.0 50.4
O4 -0.282 0.703 -0.398 32.1 39.3 11.5
C5 0.871 0.909 0.436 15.5 -111.4 -122.7
O6 1.303 -0.444 0.770 5.2 6.8 34.2
C7 1.772 -1.278 -0.218 -18.9 -2.9 -36.0
Cl8 3.327 -0.705 -0.894 12.2 2.1 -0.1
H9 -2.356 0.767 -1.558 -5.3 -7.1 18.6
H10 -1.456 0.906 1.314 -5.2 -10.8 -26.9
H11 -1.235 -0.771 0.727 -4.7 23.6 -11.4
H12 1.657 1.330 -0.182 -4.8 8.8 -2.8
H13 0.740 1.390 1.300 -22.6 39.4 75.5
H14 1.952 -2.331 0.133 -9.0 31.7 1.8
H15 1.113 -1.268 -1.134 9.9 -4.4 25.8

N/C(=C/C1CCC1)C1CC1

Energy above the relaxed shape: 14.1 kcal/mol

atom x y z Fx Fy Fz
N1 0.467 2.173 2.021 186.3 17.0 -178.7
C2 0.424 1.256 0.889 -23.0 11.3 32.1
C3 -0.641 0.446 0.770 1.3 -2.0 -4.3
C4 -0.973 -0.424 -0.386 -0.8 -0.7 -0.5
C5 -1.092 -1.959 -0.182 0.3 -0.1 -0.1
C6 -2.263 -1.958 -1.186 -0.2 -0.2 -0.2
C7 -2.440 -0.454 -0.892 0.2 0.2 0.0
C8 1.544 1.344 -0.087 -2.0 7.9 8.9
C9 2.182 0.114 -0.657 -0.8 -0.9 1.8
C10 2.921 0.923 0.369 1.9 -0.2 0.3
H11 1.489 2.285 2.271 -47.8 0.2 3.3
H12 -0.106 2.046 2.687 -115.6 -33.4 139.0
H13 -1.367 0.449 1.581 0.4 -0.2 -0.6
H14 -0.314 -0.223 -1.229 0.2 0.0 -0.1
H15 -1.439 -2.179 0.828 -0.1 0.0 0.1
H16 -0.218 -2.570 -0.400 -0.1 0.0 0.1
H17 -3.105 -2.620 -0.994 0.3 0.1 0.0
H18 -1.908 -2.121 -2.204 -0.2 0.1 0.4
H19 -3.128 -0.297 -0.061 0.0 -0.1 -0.1
H20 -2.709 0.212 -1.710 -0.1 0.0 0.1
H21 1.520 2.218 -0.724 0.3 0.2 -0.4
H22 2.522 0.152 -1.681 -0.1 0.4 -0.2
H23 1.789 -0.839 -0.339 0.1 0.2 -0.1
H24 3.006 0.495 1.358 -0.2 0.3 -0.6
H25 3.766 1.514 0.050 -0.2 -0.1 0.0

CC#CCN(C=O)CF

Energy above the relaxed shape: 221.1 kcal/mol

atom x y z Fx Fy Fz
C1 1.656 -2.404 1.834 84.4 -45.5 191.8
C2 1.232 -1.671 0.853 -171.7 249.4 -323.8
C3 0.586 -0.844 -0.131 132.0 -150.1 179.7
C4 0.230 0.071 -1.205 -38.2 -119.5 -92.1
N5 -0.877 0.874 -0.796 589.6 -16.1 300.1
C6 -1.809 0.975 -1.328 -698.9 73.8 -350.2
O7 -2.613 0.242 -2.357 119.6 68.1 113.1
C8 -0.241 1.821 0.126 -69.0 104.9 105.9
F9 0.541 2.798 -0.536 -15.4 -44.3 8.6
H10 2.757 -2.158 2.126 -35.4 2.0 -9.9
H11 1.755 -3.448 1.761 -14.2 -34.2 -11.9
H12 1.069 -2.144 2.802 19.5 -15.2 -30.4
H13 -0.466 -0.626 -2.017 53.0 31.1 34.5
H14 1.015 0.577 -1.831 -18.0 -4.4 26.9
H15 -2.487 1.926 -0.900 31.9 -52.8 -26.6
H16 0.343 1.439 1.138 -28.8 4.5 -78.9
H17 -1.201 2.540 0.642 59.3 -51.6 -36.9